**Calculated conformers (gas phase, atoms numbered as in the SMILES, hydrogens last, machine-learned potential, ±0.004 eV)**

C=CN1C[C@H](C(C)=O)CC1=O:

conformer: shape | relative energy (eV)
- 1: C1-C2-N3-C4 0°; C4-C5-C6-C7 -177° | 0.000
- 2: C1-C2-N3-C4 -1°; C4-C5-C6-C7 65° | 0.019
- 3: C1-C2-N3-C4 0°; C4-C5-C6-C7 -59° | 0.027
- 4: C1-C2-N3-C4 1°; C4-C5-C6-C7 80° | 0.036

C=Cc1nc(CC)cc(CO)n1:

- 1: C1-C2-C3-N4 -1°; N4-C5-C6-C7 67°; C8-C9-C10-O11 178°; C9-C10-O11-H24 2°; hydrogen bond O11-H···N12 1.99 Å | 0.000
- 2: C1-C2-C3-N4 179°; N4-C5-C6-C7 68°; C8-C9-C10-O11 179°; C9-C10-O11-H24 1°; hydrogen bond O11-H···N12 1.99 Å | 0.000
- 3: C1-C2-C3-N4 -180°; N4-C5-C6-C7 -72°; C8-C9-C10-O11 -174°; C9-C10-O11-H24 -7°; hydrogen bond O11-H···N12 1.99 Å | 0.002
- 4: C1-C2-C3-N4 1°; N4-C5-C6-C7 83°; C8-C9-C10-O11 0°; C9-C10-O11-H24 -178° | 0.075